Geometry (computed, gas phase, Å, at the energy minimum)

**COc1ccccc1C(=O)O, C8H8O3**

19
C8H8O3
H 2.29 -0.91 -1.70
H -1.31 -0.75 -1.99
H 2.17 -0.56 0.54
C -1.16 1.26 1.20
C 0.17 -0.19 -0.18
C -0.11 1.41 2.09
O 0.26 -0.97 -1.30
H 1.92 0.85 2.53
O -2.19 -0.35 -1.93
C -1.05 0.47 0.06
C 1.49 -1.63 -1.57
O -3.27 0.99 -0.55
H -2.10 1.76 1.35
H 1.73 -2.33 -0.77
H -0.22 2.03 2.97
C 1.09 0.75 1.84
C 1.23 -0.05 0.71
H 1.33 -2.17 -2.49
C -2.26 0.40 -0.82

Rotational constants (GHz): 1.402, 1.179, 0.643

**N#C[C@@H]([SiH3])CC(F)F, C4H7F2NSi**

15
C4H7F2NSi
H 1.56 -1.92 -1.33
H -1.95 0.22 1.49
N 0.68 -1.34 2.40
H 3.22 -0.44 -0.37
H -1.13 -0.95 -0.59
F -1.55 2.01 0.71
C -0.82 0.07 -0.39
F -3.07 0.66 -0.10
C 0.58 0.11 0.23
Si 1.89 -0.53 -0.99
C 0.64 -0.68 1.46
C -1.86 0.70 0.51
H -0.83 0.63 -1.33
H 1.82 0.32 -2.19
H 0.84 1.14 0.48

Rotational constants (GHz): 2.404, 0.956, 0.799

**O[C@@H]([C@@H]1CCC[C@H]2CCN[C@@H]21)[C@@H]1[C@@H]2CC[C@@H]2CCCC[C@H]1O, C19H33NO2**

55
C19H33NO2
C 0.20 3.97 -0.69
H 1.19 -3.95 0.18
C -0.61 -2.72 -1.49
C -2.49 0.68 -1.45
C 2.13 -1.25 2.46
H 1.10 4.28 -1.22
H 1.36 -0.58 2.83
H 2.99 -1.15 3.12
H -0.44 2.81 -3.31
C 0.54 -2.06 -0.68
H 2.41 -3.37 2.22
H -3.42 1.26 -1.46
H -0.42 -2.25 2.13
C -0.96 -0.26 0.47
C -0.91 -3.66 -0.31
H -1.18 3.08 1.88
N -0.55 2.68 1.20
C 0.32 -3.01 1.88
H -0.55 4.76 -0.81
H 2.85 -1.70 0.46
H -1.41 -2.05 -1.80
H 1.36 0.93 0.83
H -0.06 -3.96 2.29
O -0.71 -0.02 1.85
C 0.46 3.69 0.79
C 0.40 -3.22 0.38
C -1.30 2.30 -0.01
O 2.38 0.61 -0.86
H -2.27 1.09 -3.55
C -1.65 1.14 -2.65
H -0.82 0.45 -2.82
H 1.49 -2.13 -1.21
H -0.25 -3.24 -2.38
H 3.48 -0.22 1.15
H 0.48 1.93 -1.17
H -2.17 2.97 -0.13
H 2.80 -0.13 -1.32
H 0.39 4.58 1.42
C -1.86 0.88 -0.05
H 1.52 -2.91 3.64
H -0.46 0.92 1.90
H -1.00 -4.72 -0.54
C 0.34 -0.59 -0.32
H -1.79 -3.35 0.26
H -2.70 0.85 0.66
H -1.59 -1.15 0.44
H 0.22 -0.11 -1.30
C -0.35 2.64 -1.16
C -1.10 2.55 -2.47
H 1.46 3.28 0.92
C 2.58 -0.82 1.05
H -1.92 3.28 -2.47
H -2.78 -0.36 -1.57
C 1.64 -2.69 2.58
C 1.63 0.06 0.24

Rotational constants (GHz): 0.448, 0.237, 0.199

**O[C@@H]([C@@H]1CCC[C@H]2CCN[C@H]21)[C@@H]1[C@@H]2CC[C@@H]2CCCC[C@H]1O, C19H33NO2**

55
C19H33NO2
C -2.20 0.61 -1.71
C -0.82 -1.45 -2.13
H 1.72 1.09 -2.60
H -1.10 -0.48 -0.26
N -2.48 1.68 -0.73
C -3.34 1.09 0.32
H -4.16 1.77 0.54
H -1.93 -3.26 -2.48
H 3.02 -0.38 2.86
H -4.91 -0.40 -0.06
O -0.17 2.57 0.81
H 0.80 -1.41 1.95
C -2.04 -2.34 -1.92
O 1.04 0.42 -2.51
C 0.36 1.28 1.11
H 4.63 -0.50 2.22
C 3.67 1.38 1.77
H -3.27 -1.48 -3.44
H -0.95 2.43 0.24
H 4.58 1.79 2.21
H 0.47 1.97 3.09
C -3.47 -0.25 -1.70
H -2.02 1.05 -2.69
C 3.17 -0.93 0.77
H -4.25 0.31 -2.23
H -3.34 -1.09 0.30
C -0.95 -0.17 -1.29
H -3.00 2.41 -1.20
H 1.96 1.44 -0.27
C 0.28 0.76 -1.34
C 1.78 -0.66 0.11
H 2.73 2.40 3.40
H -4.19 -2.23 -2.15
C 2.48 2.15 2.37
C 1.15 0.73 -0.08
H 3.98 -0.93 0.04
H -2.11 -2.62 -0.86
C 1.18 -1.78 1.00
H -2.77 0.97 1.24
H 2.91 -2.73 2.11
H -0.47 0.60 1.32
H 1.26 0.44 2.86
H 2.83 -3.08 0.37
H 0.43 -2.43 0.55
H 2.35 3.10 1.85
C 3.63 -0.14 1.98
H -0.08 1.78 -1.46
C -3.84 -0.27 -0.21
H 3.76 1.58 0.70
H 1.88 -1.08 -0.89
H 0.09 -1.98 -1.86
C 2.61 -2.34 1.14
C 1.13 1.42 2.42
H -0.73 -1.18 -3.18
C -3.31 -1.62 -2.36

Rotational constants (GHz): 0.485, 0.205, 0.175

**O[C@@H]([C@H]1CCC[C@@H]2CCN[C@@H]21)[C@@H]1[C@@H]2CC[C@@H]2CCCC[C@H]1O, C19H33NO2**

55
C19H33NO2
H 1.56 -4.23 -1.24
H -3.38 -1.82 -3.72
H -2.18 -3.85 -3.22
H -1.73 1.39 1.16
H 1.29 3.29 4.23
H -1.09 4.38 2.69
C 0.35 -3.06 0.06
C -0.62 -1.89 0.18
C 0.30 2.48 1.43
C 2.65 2.29 2.32
H -0.50 1.39 -0.98
C -0.96 -0.75 -2.11
H -2.76 0.63 -2.20
C -1.23 -1.97 -3.07
H 0.84 0.40 1.55
H -1.63 -2.20 -0.06
H -0.45 -0.01 -2.74
H -0.13 3.13 0.65
H 0.06 -4.56 -3.07
H 1.13 -2.68 -1.92
H -0.47 -2.10 -3.84
H -2.23 -3.20 -1.61
C -2.50 -1.21 -3.51
H 2.24 0.56 -0.62
C 0.68 1.15 0.78
C 3.14 1.68 1.00
C -0.38 -4.20 -2.14
C -2.47 -0.42 -2.19
H -1.23 -0.82 1.64
H -3.03 -0.93 -1.40
H -0.46 1.56 3.06
H 1.84 2.26 -0.64
H 3.86 2.35 0.53
H 2.32 1.50 2.99
C -1.58 -3.32 -2.47
H -0.72 -5.09 -1.59
H 1.82 4.04 1.41
H -1.12 3.48 4.21
N -0.73 2.34 2.47
O -1.72 0.67 0.51
H 1.26 -2.74 0.59
C -0.45 0.67 -0.15
C 1.99 1.40 0.02
C -0.23 -0.73 -0.76
O -0.59 -1.54 1.56
H 0.84 -0.81 -0.96
H -2.31 -0.56 -4.37
C 0.73 -3.52 -1.34
H 3.67 0.75 1.21
H 1.14 4.88 3.50
C 0.90 3.83 3.37
H 3.47 2.81 2.83
C -0.61 3.58 3.25
H -0.06 -3.90 0.63
C 1.49 3.24 2.08

Rotational constants (GHz): 0.568, 0.159, 0.147

**CC(C)(C)CC[C@@H](Cl)C#N, C8H14ClN**

24
C8H14ClN
H -0.82 2.13 0.54
C -1.10 -3.13 0.62
H 0.59 -1.33 -0.30
C 0.27 -0.48 0.31
H 0.59 2.95 -0.11
N -0.82 -4.03 -0.04
C -1.20 -0.65 0.68
C 2.13 0.81 -0.69
H 2.42 -0.06 -1.29
H -1.83 -0.66 -0.21
H -1.54 0.16 1.32
C 0.62 0.81 -0.44
C -0.10 0.86 -1.78
H 0.21 1.74 -2.35
H -0.82 -1.98 2.34
H 0.74 2.00 1.37
C 0.26 2.04 0.39
H 2.44 1.71 -1.22
C -1.43 -1.95 1.44
H -1.18 0.93 -1.66
Cl -3.13 -2.08 1.97
H 2.68 0.77 0.25
H 0.87 -0.52 1.23
H 0.12 -0.02 -2.38

Rotational constants (GHz): 1.844, 0.538, 0.466